Calculated positions (Å), relaxed molecules. Atoms in no particular order

atom x y z
C1 -0.869 -0.176 1.360
H2 1.757 0.085 1.919
H3 -0.385 -0.846 2.068
C4 -0.689 1.741 -1.469
H5 1.951 -1.423 0.986
C6 1.986 -0.335 0.938
H7 0.373 -3.251 -1.404
C8 0.292 -2.170 -1.466
C9 -0.997 0.372 -1.065
H10 -0.756 3.329 2.619
H11 -2.020 0.019 -1.135
H12 2.982 -0.018 0.643
O13 1.104 0.164 -0.054
H14 -0.382 -1.898 -2.276
H15 0.170 2.223 -1.026
O16 -0.375 0.631 -2.318
H17 -1.902 -0.513 1.267
H18 1.271 -1.734 -1.661
C19 -0.829 1.197 1.852
H20 -1.487 2.376 -1.828
O21 -0.214 -1.744 -0.204
C22 -0.787 2.331 2.258
C23 -0.191 -0.352 -0.006

Bonds of each atom but hydrogen, with their lengths:
C1: H3 1.088, H17 1.091, C19 1.459, C23 1.535
C4: C9 1.460, H15 1.080, O16 1.432, H20 1.081
C6: H2 1.091, H5 1.090, H12 1.086, O13 1.418
C8: H7 1.086, H14 1.088, H18 1.089, O21 1.425
C9: C4 1.460, H11 1.084, O16 1.423, C23 1.515
O13: C6 1.418, C23 1.395
O16: C4 1.432, C9 1.423
C19: C1 1.459, C22 1.205
O21: C8 1.425, C23 1.406
C22: H10 1.062, C19 1.205
C23: C1 1.535, C9 1.515, O13 1.395, O21 1.406

Triple bond: C19#C22

SMILES: C#CCC(OC)(OC)[C@H]1CO1

Atoms in the order of the SMILES: C22, C19, C1, C23, O13, C6, O21, C8, C9, C4, O16


atom x y z
H1 0.740 -0.134 -1.945
O2 0.333 -0.926 0.261
H3 1.290 1.543 -1.518
H4 -1.408 -0.011 0.915
F5 -0.670 1.146 -1.356
C6 0.635 0.711 -1.269
C7 -0.640 -0.698 1.266
H8 -0.172 -0.316 2.172
H9 -1.068 -1.680 1.455
O10 0.959 0.364 0.019

Bonds of each atom but hydrogen, with their lengths:
O2: C7 1.417, O10 1.454
F5: C6 1.378
C6: H1 1.087, H3 1.088, F5 1.378, O10 1.373
C7: O2 1.417, H4 1.089, H8 1.089, H9 1.088
O10: O2 1.454, C6 1.373

SMILES: COOCF

Atoms in the order of the SMILES: C7, O2, O10, C6, F5


atom x y z
O1 1.434 -0.144 -3.465
C2 -0.480 0.024 2.193
H3 -1.433 -0.829 -0.399
H4 -1.140 0.844 -0.865
H5 -0.065 -1.587 -2.374
H6 -2.365 0.343 -3.105
C7 -0.712 -0.159 -0.870
H8 0.574 -2.214 0.750
C9 -1.842 -0.604 -3.067
C10 -0.647 0.652 3.417
C11 0.102 1.790 3.719
C12 -0.551 -0.617 -2.313
N13 0.413 0.330 -2.995
H14 2.788 -1.415 -1.215
H15 2.547 -3.054 -0.391
H16 1.350 0.408 -0.647
H17 -3.291 -1.670 -4.157
N18 -0.202 2.971 6.007
H19 1.592 3.173 3.028
H20 -1.066 -0.858 1.972
C21 -0.067 2.444 4.984
C22 2.215 -2.037 -0.539
C23 0.429 0.515 1.253
C24 1.014 2.291 2.790
C25 0.610 -0.167 -0.084
H26 -1.815 -2.639 -3.610
H27 1.878 2.042 0.850
H28 -1.351 0.268 4.141
C29 -2.342 -1.695 -3.643
O30 0.110 1.513 -3.015
C31 1.136 -1.567 0.083
C32 1.171 1.651 1.568

Bonds of each atom but hydrogen, with their lengths:
O1: N13 1.220
C2: C10 1.386, H20 1.082, C23 1.397
C7: H3 1.091, H4 1.091, C12 1.522, C25 1.538
C9: H6 1.082, C12 1.495, C29 1.331
C10: C2 1.386, C11 1.395, H28 1.080
C11: C10 1.395, C21 1.434, C24 1.395
C12: H5 1.087, C7 1.522, C9 1.495, N13 1.514
N13: O1 1.220, C12 1.514, O30 1.221
N18: C21 1.159
C21: C11 1.434, N18 1.159
C22: H14 1.083, H15 1.080, C31 1.331
C23: C2 1.397, C25 1.512, C32 1.393
C24: C11 1.395, H19 1.081, C32 1.388
C25: C7 1.538, H16 1.093, C23 1.512, C31 1.505
C29: C9 1.331, H17 1.080, H26 1.082
O30: N13 1.221
C31: H8 1.086, C22 1.331, C25 1.505
C32: C23 1.393, C24 1.388, H27 1.081

Double bonds: C9=C29, N13=O30, C22=C31
Triple bond: N18#C21
Aromatic bonds: C2:C10, C2:C23, C10:C11, C11:C24, C23:C32, C24:C32

SMILES: C=C[C@@H](C[C@@H](C=C)[N+](=O)[O-])c1ccc(C#N)cc1

Atoms in the order of the SMILES: C22, C31, C25, C7, C12, C9, C29, N13, O30, O1, C23, C32, C24, C11, C21, N18, C10, C2


atom x y z
C1 -0.654 -1.155 -0.352
O2 0.214 2.114 0.891
H3 -0.468 -1.768 0.526
Br4 2.054 -0.224 -0.176
H5 -1.719 -0.940 -0.422
H6 -0.002 0.798 -1.108
C7 0.101 0.140 -0.250
H8 -0.335 -1.697 -1.238
O9 -0.304 0.770 0.910
H10 1.114 1.963 1.219

Bonds of each atom but hydrogen, with their lengths:
C1: H3 1.087, H5 1.089, C7 1.502, H8 1.087
O2: O9 1.440, H10 0.970
Br4: C7 1.988
C7: C1 1.502, Br4 1.988, H6 1.086, O9 1.381
O9: O2 1.440, C7 1.381

SMILES: C[C@H](Br)OO

Atoms in the order of the SMILES: C1, C7, Br4, O9, O2


atom x y z
N1 0.499 0.888 1.563
H2 2.905 1.974 1.178
H3 -3.789 -3.779 -0.235
H4 0.646 1.436 2.390
H5 -2.779 -1.940 1.544
C6 -2.163 -3.046 -1.475
N7 -0.518 0.007 1.542
H8 0.971 -0.316 -1.391
O9 -1.189 -2.113 -1.305
C10 -2.425 -2.170 0.555
C11 -0.422 -0.561 0.341
C12 -1.363 -1.586 -0.060
C13 -2.947 -3.124 -0.372
C14 2.378 1.840 0.231
H15 1.210 3.664 0.359
H16 3.088 1.381 -0.456
H17 2.779 3.869 -0.423
C18 1.929 3.197 -0.312
C19 0.662 -0.039 -0.399
H20 -2.162 -3.558 -2.419
H21 1.452 3.080 -1.282
C22 1.239 0.899 0.428

Bonds of each atom but hydrogen, with their lengths:
N1: H4 1.003, N7 1.346, C22 1.355
C6: O9 1.359, C13 1.355, H20 1.074
N7: N1 1.346, C11 1.332
O9: C6 1.359, C12 1.363
C10: H5 1.075, C12 1.359, C13 1.429
C11: N7 1.332, C12 1.448, C19 1.412
C12: O9 1.363, C10 1.359, C11 1.448
C13: H3 1.076, C6 1.355, C10 1.429
C14: H2 1.092, H16 1.089, C18 1.529, C22 1.491
C18: C14 1.529, H15 1.089, H17 1.089, H21 1.087
C19: H8 1.075, C11 1.412, C22 1.377
C22: N1 1.355, C14 1.491, C19 1.377

Aromatic bonds: N1:N7, N1:C22, C6:O9, C6:C13, N7:C11, O9:C12, C10:C12, C10:C13, C11:C19, C19:C22

SMILES: CCc1cc(-c2ccco2)n[nH]1

Atoms in the order of the SMILES: C18, C14, C22, C19, C11, C12, C10, C13, C6, O9, N7, N1


atom x y z
H1 0.760 -0.838 -1.837
H2 2.175 -1.177 0.933
N3 -2.508 1.443 -0.366
H4 0.603 -1.971 0.690
C5 -0.593 0.418 0.175
H6 -0.868 1.617 -1.569
N7 -2.708 0.813 0.745
N8 -1.222 1.206 -0.726
H9 -1.522 -0.426 2.011
H10 0.822 -0.787 1.993
C11 1.099 -1.035 0.971
N12 0.740 0.064 0.091
H13 2.326 -0.311 -1.189
C14 1.271 -0.063 -1.255
H15 1.193 0.885 -1.783
C16 -1.568 0.163 1.115

Bonds of each atom but hydrogen, with their lengths:
N3: N7 1.293, N8 1.356
C5: N8 1.352, N12 1.382, C16 1.378
N7: N3 1.293, C16 1.363
N8: N3 1.356, C5 1.352, H6 1.002
C11: H2 1.086, H4 1.096, H10 1.088, N12 1.453
N12: C5 1.382, C11 1.453, C14 1.453
C14: H1 1.096, N12 1.453, H13 1.086, H15 1.088
C16: C5 1.378, N7 1.363, H9 1.073

Aromatic bonds: N3:N7, N3:N8, C5:N8, C5:C16, N7:C16

SMILES: CN(C)c1cnn[nH]1

Atoms in the order of the SMILES: C14, N12, C11, C5, C16, N7, N3, N8


atom x y z
Cl1 1.996 -1.192 -0.190
H2 0.250 -0.052 1.764
H3 -0.101 1.499 1.005
H4 0.615 -0.654 -1.997
H5 -0.911 -1.238 -0.115
C6 -0.451 0.472 1.119
C7 -0.563 -0.211 -0.234
H8 -1.300 0.306 -0.853
H9 -1.418 0.501 1.620
H10 1.146 0.784 -1.110
C11 0.736 -0.218 -1.011

Bonds of each atom but hydrogen, with their lengths:
Cl1: C11 1.792
C6: H2 1.087, H3 1.091, C7 1.520, H9 1.089
C7: H5 1.091, C6 1.520, H8 1.093, C11 1.514
C11: Cl1 1.792, H4 1.085, C7 1.514, H10 1.087

SMILES: CCCCl

Atoms in the order of the SMILES: C6, C7, C11, Cl1


atom x y z
H1 4.494 0.772 0.840
H2 -0.642 -1.965 -0.359
C3 -1.013 1.408 0.271
C4 -1.078 -0.984 -0.229
H5 -2.926 2.439 0.283
H6 -4.277 0.393 -0.272
H7 4.059 -1.527 -0.365
C8 -3.203 0.377 -0.169
O9 -0.394 2.408 0.591
C10 3.291 -0.822 -0.086
C11 3.540 0.369 0.542
C12 1.915 -1.009 -0.332
H13 1.509 -1.877 -0.830
S14 2.119 1.270 0.814
C15 1.134 0.039 0.111
C16 -2.482 1.465 0.125
C17 -2.539 -0.929 -0.358
O18 -3.189 -1.931 -0.613
C19 -0.320 0.106 0.036

Bonds of each atom but hydrogen, with their lengths:
C3: O9 1.219, C16 1.477, C19 1.494
C4: H2 1.081, C17 1.468, C19 1.354
C8: H6 1.079, C16 1.338, C17 1.477
O9: C3 1.219
C10: H7 1.079, C11 1.369, C12 1.410
C11: H1 1.078, C10 1.369, S14 1.704
C12: C10 1.410, H13 1.080, C15 1.380
S14: C11 1.704, C15 1.726
C15: C12 1.380, S14 1.726, C19 1.457
C16: C3 1.477, H5 1.082, C8 1.338
C17: C4 1.468, C8 1.477, O18 1.221
O18: C17 1.221
C19: C3 1.494, C4 1.354, C15 1.457

Double bonds: C3=O9, C4=C19, C8=C16, C17=O18
Aromatic bonds: C10:C11, C10:C12, C11:S14, C12:C15, S14:C15

SMILES: O=C1C=CC(=O)C(c2cccs2)=C1

Atoms in the order of the SMILES: O18, C17, C8, C16, C3, O9, C19, C15, C12, C10, C11, S14, C4